Calculated positions (Å), relaxed positions (Å), forces (eV/Å, ±0.009) and work on the way back, half of force times distance (eV), a distorted molecule. Atoms in the order of the SMILES, hydrogens last

## COOc1ncccc1-c1ccccc1

atom x y z x0 y0 z0 Fx Fy Fz work
C1 -2.33 -1.64 -2.67 -2.32 -1.60 -2.64 0.70 2.05 1.83 0.07
O2 -2.43 -1.60 -1.19 -2.42 -1.62 -1.22 -0.39 -1.35 -1.72 0.04
O3 -1.49 -0.71 -0.71 -1.46 -0.67 -0.73 1.42 1.56 0.82 0.04
C4 -0.25 -1.29 -0.39 -0.27 -1.28 -0.41 -1.87 1.51 -0.34 0.03
N5 -0.07 -2.48 -0.81 -0.04 -2.51 -0.81 2.04 -2.07 0.25 0.06
C6 1.14 -3.02 -0.48 1.15 -3.04 -0.50 -0.85 -1.58 -0.98 0.02
C7 2.13 -2.36 0.19 2.13 -2.36 0.19 0.28 -0.01 0.09 0.00
C8 1.89 -1.07 0.58 1.86 -1.05 0.59 -0.90 1.55 0.18 0.03
C9 0.66 -0.46 0.30 0.64 -0.47 0.30 0.16 -0.20 0.23 0.00
C10 0.31 0.91 0.75 0.34 0.92 0.72 3.00 1.22 -1.26 0.07
C11 1.30 1.98 0.53 1.29 1.92 0.51 -0.96 -3.32 -0.13 0.11
C12 1.07 3.24 0.96 1.06 3.22 0.94 1.41 -1.02 -1.16 0.01
C13 -0.10 3.51 1.54 -0.13 3.54 1.59 -3.03 2.59 2.68 0.15
C14 -1.04 2.54 1.81 -1.08 2.55 1.80 -2.12 0.17 0.57 0.04
C15 -0.85 1.23 1.36 -0.86 1.25 1.37 -0.33 0.95 0.74 0.01
H16 -3.11 -2.26 -2.96 -3.10 -2.28 -2.97 -1.33 -1.15 -0.46 0.01
H17 -1.37 -2.00 -3.00 -1.35 -1.98 -2.96 0.41 -0.31 0.12 0.00
H18 -2.49 -0.62 -3.02 -2.50 -0.60 -3.02 0.03 -0.26 -0.03 0.00
H19 1.29 -4.07 -0.79 1.31 -4.06 -0.83 -0.14 0.82 0.16 0.00
H20 3.08 -2.80 0.44 3.08 -2.83 0.41 0.05 -0.37 -0.10 0.01
H21 2.61 -0.48 1.13 2.59 -0.49 1.15 0.13 -0.05 0.04 0.00
H22 2.21 1.68 0.02 2.21 1.67 -0.01 0.11 0.19 -0.02 0.00
H23 1.79 3.97 0.81 1.80 3.98 0.76 1.03 1.23 -0.21 0.02
H24 -0.33 4.52 1.94 -0.31 4.55 1.92 0.35 -0.90 -0.55 0.00
H25 -2.01 2.80 2.35 -2.01 2.79 2.31 1.63 -0.37 -0.88 0.02
H26 -1.58 0.51 1.55 -1.60 0.48 1.53 -0.85 -0.88 0.14 0.02

Sum of the work: 0.76 eV. Energy above the relaxed shape: 0.76 eV